# Enthalpies of isomers of C12H16S (computed, isolated molecules, 298.15 K, ±0.01 eV)

isomer	enthalpy above the lowest of these (eV)
C=CC[C@@H]1CC[C@H](c2cccs2)C1	0.002
C=CC[C@@H]1CC[C@@H](c2cccs2)C1	0.000